# Geometry, calculated (isolated molecules, Å, at the energy minimum)

30
C12H16FN
H 2.07 1.50 0.27
C 2.00 1.26 -0.79
N 0.14 -1.98 -0.57
H -0.99 1.79 2.47
H -2.17 2.33 0.32
C 2.87 -1.04 -0.38
C -2.77 1.98 1.15
C 1.74 -0.22 -1.01
C -1.92 -1.67 0.64
F -1.24 -3.72 -0.25
H -0.18 1.21 0.40
H 3.82 -0.75 -0.83
H 2.95 1.53 -1.25
C 1.69 -0.51 -2.52
H 1.22 1.88 -1.24
C -0.44 0.17 0.28
H 2.64 -0.22 -2.98
H 2.71 -2.10 -0.54
C -2.06 1.66 2.43
C -0.98 -2.42 -0.06
H -2.81 -2.13 1.02
H -2.58 1.84 3.36
H 2.93 -0.86 0.69
C 0.42 -0.68 -0.40
C -2.58 0.54 1.56
H 1.52 -1.56 -2.70
H 0.89 0.06 -3.00
C -1.63 -0.32 0.82
H -3.76 2.39 1.20
H -3.47 0.03 1.91
SMILES: CC(C)(C)c1cc(C2CC2)cc(F)n1

23
C9H9N3O2
C 1.28 2.12 -2.91
C -0.06 -0.19 -0.32
H -2.59 -2.40 0.44
N 1.56 2.50 -3.96
N 1.16 2.34 -0.55
O 1.61 3.76 1.61
H -0.04 0.28 1.81
C 0.81 1.82 0.60
C 0.31 0.33 -1.56
H 1.16 -2.59 0.22
C 0.21 0.59 0.80
C -2.11 -1.42 0.40
O 0.78 2.20 2.88
C -0.71 -1.54 -0.19
H -0.80 -1.95 -1.20
H -2.74 -0.75 -0.19
H -0.30 -3.48 0.68
N 1.09 2.67 1.79
H 0.25 -2.13 1.66
H -2.06 -1.03 1.42
C 0.90 1.58 -1.62
C 0.16 -2.49 0.64
H 0.13 -0.23 -2.47
SMILES: CC(C)c1cc(C#N)nc([N+](=O)[O-])c1

25
C10H11NO3
H 2.52 -0.82 1.59
H 2.99 0.53 -0.54
C 1.67 -1.16 -0.36
C -1.93 0.09 -0.38
C 2.24 -1.67 0.96
H 1.37 -2.02 -0.97
H 1.51 -2.27 1.50
C -1.78 1.23 0.39
C 2.70 -0.34 -1.13
N 0.57 0.76 0.63
C 0.43 -0.34 -0.12
C -0.50 1.52 0.87
H 2.31 0.00 -2.08
H -0.92 -1.60 -1.24
H -2.60 1.89 0.62
O -1.12 3.51 2.01
H 0.79 2.85 2.02
C -3.24 -0.33 -0.96
H 3.12 -2.28 0.78
H -5.03 0.17 -1.05
O -4.23 0.52 -0.64
O -3.40 -1.31 -1.63
H 3.59 -0.94 -1.32
C -0.81 -0.71 -0.64
C -0.26 2.73 1.70
SMILES: CC(C)c1cc(C(=O)O)cc(C=O)n1

30
C11H16N2O
H 2.45 1.24 0.55
C 1.04 -3.20 -0.49
N -1.73 -0.88 -0.25
H -1.16 -4.53 -0.65
H 0.48 3.16 1.87
H -4.04 0.04 -0.41
H 0.99 -4.28 -0.54
C -0.93 1.36 0.18
H 0.79 3.48 -0.68
C 1.54 1.84 0.51
C -1.39 -3.48 -0.81
H 2.53 3.50 -0.45
C -1.92 0.44 -0.08
H -2.31 -3.23 -0.30
H -1.54 -3.30 -1.88
H 1.81 2.36 -1.58
H 1.62 -0.84 0.14
C 0.61 -0.46 0.09
C 0.39 0.89 0.26
H -1.19 2.40 0.30
C 1.68 2.85 -0.62
N -0.29 -2.69 -0.27
H 1.69 -2.94 0.35
O -3.72 2.01 -0.06
H 1.30 1.82 2.68
C -0.48 -1.33 -0.15
C -3.34 0.86 -0.19
H 2.23 3.19 2.05
C 1.38 2.54 1.86
H 1.49 -2.82 -1.41
SMILES: CC(C)c1cc(C=O)nc(N(C)C)c1